**Computed bond lengths and angles (isolated molecules, atoms numbered as in the SMILES, hydrogens last)**

N#C[C@H]1OCCC[C@@H]1C(F)F:

bond,length (Å)
N1#C2,1.156
C2-C3,1.481
C3-O4,1.408
O4-C5,1.430
C5-C6,1.516
C6-C7,1.527
C7-C8,1.529
C8-C9,1.513
C9-F10,1.361
C9-F11,1.358
C8-C3,1.535

angle,value (degrees)
N1-C2-C3,178.5
C2-C3-O4,111.2
C2-C3-C8,109.7
O4-C3-C8,111.9
C3-O4-C5,112.9
O4-C5-C6,111.1
C5-C6-C7,110.1
C6-C7-C8,111.2
C7-C8-C9,112.4
C7-C8-C3,109.9
C9-C8-C3,108.8
C8-C9-F10,109.4
C8-C9-F11,109.7
F10-C9-F11,107.0

N#C[C@H]1S[C@]1(CCO)[C@H](CC(F)(F)F)[C@]12CC[C@@H]1SCO2:

bond,length (Å)
N1#C2,1.157
C2-C3,1.444
C3-S4,1.808
S4-C5,1.828
C5-C6,1.529
C6-C7,1.522
C7-O8,1.416
C5-C9,1.530
C9-C10,1.537
C10-C11,1.507
C11-F12,1.335
C11-F13,1.341
C11-F14,1.344
C9-C15,1.572
C15-C16,1.563
C16-C17,1.574
C17-C18,1.548
C18-S19,1.811
S19-C20,1.848
C20-O21,1.444
C5-C3,1.502
C18-C15,1.501
O21-C15,1.416

angle,value (degrees)
N1-C2-C3,178.6
C2-C3-S4,117.7
C2-C3-C5,118.6
S4-C3-C5,66.3
C3-S4-C5,48.8
S4-C5-C6,119.6
S4-C5-C9,112.8
S4-C5-C3,64.9
C6-C5-C9,117.0
C6-C5-C3,117.4
C9-C5-C3,115.0
C5-C6-C7,116.9
C6-C7-O8,112.2
C5-C9-C10,112.3